**Tautomers, calculated (gas phase, 298.15 K, ±0.02 eV)**

| tautomer A | tautomer B | ΔH (A to B) (eV) | ΔG (A to B) (eV) | B at equilibrium (%) |
| --- | --- | --- | --- | --- |
| N=C(O)CCc1ccccc1 | NC(=O)CCc1ccccc1 | -0.518 | -0.529 | >99 |
| N=C(O)CCc1ccccc1 | NC(O)=CCc1ccccc1 | 0.515 | 0.500 | <1 |
| COC1CCN(SC)C(=O)C1 | COC1C=C(O)N(SC)CC1 | 0.798 | 0.808 | <1 |
| O=C1OC(O)CC1Cl | OC1=C(Cl)CC(O)O1 | 0.976 | 0.960 | <1 |
| CCc1ncc(OC(C)=O)cn1 | C=C(O)OC1=CNC(=CC)N=C1 | 2.148 | 2.150 | <1 |
| CCc1ncc(OC(C)=O)cn1 | C=C(O)Oc1cnc(CC)nc1 | 1.138 | 1.165 | <1 |
| CCc1ncc(OC(C)=O)cn1 | CC=C1N=CC(OC(C)=O)=CN1 | 1.100 | 1.084 | <1 |